# Binding of pairs of molecules (calculated, isolated molecules, best geometry found, against the relaxed molecules far apart, ±0.1 kcal/mol)

pair: binding energy (kcal/mol) | closest contact
C1CO1 with NC(N)=O: 8.6 | O···H 1.92 Å